## Conformers, calculated (gas phase, atoms numbered as in the SMILES, hydrogens last, ±0.4 kJ/mol)

### O=Cc1ncns1

conformer	shape	energy above the lowest (kJ/mol)
1	O1-C2-C3-N4 179°	0.00
2	O1-C2-C3-N4 -1°	16.88

### CO[C@H](C[C@H]1CCC[C@H](C)C1)c1ncc(N)cn1

conformer	shape	energy above the lowest (kJ/mol)
1	C1-O2-C3-C4 -174°; O2-C3-C4-C5 -175°; C3-C4-C5-C6 176°; O2-C3-C12-N13 -126°; C14-C15-N16-H39 -157°; C4 on C5 equatorial; C10 on C9 axial	0.00
2	C1-O2-C3-C4 -174°; O2-C3-C4-C5 57°; C3-C4-C5-C6 62°; O2-C3-C12-N13 -125°; C14-C15-N16-H39 26°; C4 on C5 equatorial; C10 on C9 axial	2.54
3	C1-O2-C3-C4 -168°; O2-C3-C4-C5 -76°; C3-C4-C5-C6 64°; O2-C3-C12-N13 -161°; C14-C15-N16-H39 -27°; C4 on C5 equatorial; C10 on C9 axial	5.95
4	C1-O2-C3-C4 -74°; O2-C3-C4-C5 -173°; C3-C4-C5-C6 177°; O2-C3-C12-N13 68°; C14-C15-N16-H39 -157°; C4 on C5 equatorial; C10 on C9 axial	8.37
5	C1-O2-C3-C4 -172°; O2-C3-C4-C5 74°; C3-C4-C5-C6 167°; O2-C3-C12-N13 -121°; C14-C15-N16-H39 -27°; C4 on C5 equatorial; C10 on C9 axial	9.34

### CO[C@H](C[C@@H]1CCC[C@H](C)C1)c1ncc(N)cn1

conformer	shape	energy above the lowest (kJ/mol)
1	C1-O2-C3-C4 -174°; O2-C3-C4-C5 -177°; C3-C4-C5-C6 -61°; O2-C3-C12-N13 -123°; C14-C15-N16-H39 -157°; C4 on C5 equatorial; C10 on C9 equatorial	0.00
2	C1-O2-C3-C4 -173°; O2-C3-C4-C5 57°; C3-C4-C5-C6 -178°; O2-C3-C12-N13 50°; C14-C15-N16-H39 157°; C4 on C5 equatorial; C10 on C9 equatorial	0.95
3	C1-O2-C3-C4 -174°; O2-C3-C4-C5 160°; C3-C4-C5-C6 -174°; O2-C3-C12-N13 -110°; C14-C15-N16-H39 26°; C4 on C5 equatorial; C10 on C9 equatorial	4.54
4	C1-O2-C3-C4 -173°; O2-C3-C4-C5 175°; C3-C4-C5-C6 76°; O2-C3-C12-N13 -121°; C14-C15-N16-H39 157°; C4 on C5 equatorial; C10 on C9 equatorial	6.16
5	C1-O2-C3-C4 -174°; O2-C3-C4-C5 66°; C3-C4-C5-C6 -80°; O2-C3-C12-N13 53°; C14-C15-N16-H39 157°; C4 on C5 equatorial; C10 on C9 equatorial	7.17

### CO[C@H](C[C@@H]1CCC[C@@H](C)C1)c1ncc(N)cn1

conformer	shape	energy above the lowest (kJ/mol)
1	C1-O2-C3-C4 -174°; O2-C3-C4-C5 -177°; C3-C4-C5-C6 -62°; O2-C3-C12-N13 -126°; C14-C15-N16-H39 -27°; C4 on C5 equatorial; C10 on C9 axial	0.00
2	C1-O2-C3-C4 -174°; O2-C3-C4-C5 55°; C3-C4-C5-C6 -179°; O2-C3-C12-N13 38°; C14-C15-N16-H39 -157°; C4 on C5 equatorial; C10 on C9 axial	1.36
3	C1-O2-C3-C4 -169°; O2-C3-C4-C5 -78°; C3-C4-C5-C6 -173°; O2-C3-C12-N13 -160°; C14-C15-N16-H39 -28°; C4 on C5 equatorial; C10 on C9 axial	3.45
4	C1-O2-C3-C4 -173°; O2-C3-C4-C5 174°; C3-C4-C5-C6 76°; O2-C3-C12-N13 -121°; C14-C15-N16-H39 157°; C4 on C5 equatorial; C10 on C9 axial	7.03
5	C1-O2-C3-C4 -173°; O2-C3-C4-C5 72°; C3-C4-C5-C6 -75°; O2-C3-C12-N13 35°; C14-C15-N16-H39 156°; C4 on C5 equatorial; C10 on C9 axial	7.92

### CC(C)(C)C(=N)COc1ccccc1

conformer	shape	energy above the lowest (kJ/mol)
1	C1-C2-C5-N6 -137°; C2-C5-C7-O8 171°; C5-C7-O8-C9 -83°; C7-O8-C9-C10 -170°	0.00
2	C1-C2-C5-N6 -101°; C2-C5-C7-O8 -170°; C5-C7-O8-C9 -178°; C7-O8-C9-C10 179°	1.18
3	C1-C2-C5-N6 102°; C2-C5-C7-O8 48°; C5-C7-O8-C9 78°; C7-O8-C9-C10 175°	3.61

### CC1=C[C@H]1C(=O)O

conformer	shape	energy above the lowest (kJ/mol)
1	C3-C4-C5-O6 30°; C4-C5-O7-H13 -180°	0.00
2	C3-C4-C5-O6 -156°; C4-C5-O7-H13 -2°	14.87
3	C3-C4-C5-O6 -63°; C4-C5-O7-H13 180°	22.51